Calculated bonds broken and formed (gas phase, 298.15 K, bond dissociation enthalpies in kcal/mol, from a machine-learned potential, ±0.6 kcal/mol)

C=CC(=O)OCCc1ccccc1 + hydrogen sulfide (S) -> C=CS + O=COCCc1ccccc1; broken C-C in C=CC(=O)OCCc1ccccc1 104.8, S-H in hydrogen sulfide (S) 90.9; formed C-S in C=CS 86.2, C-H in O=COCCc1ccccc1 99.1; ΔH 195.7 - 185.3 = 10.4 kcal/mol